Calculated deprotonation enthalpies (gas phase, 298.15 K, ±2 kJ/mol)

NNC1C(Cl)CSC1Br

ion formed,atom,deprotonation enthalpy (kJ/mol)
N[N-]C1C(Cl)CSC1Br,N,1539
[NH-]NC1C(Cl)CSC1Br,N,1582

COCC(=O)OCN

ion formed,atom,deprotonation enthalpy (kJ/mol)
CO[CH-]C(=O)OCN,C,1532

O=CC1CC(C2CC2)CO1

ion formed,atom,deprotonation enthalpy (kJ/mol)
O=C[C-]1CC(C2CC2)CO1,C,1528